# Conformers (computed, isolated molecules, atoms numbered as in the SMILES, hydrogens last, from a machine-learned potential, ±0.004 eV)

## O=C(O)[C@@H](O)C(=O)OCC(F)(F)F

conformer	shape	energy above the lowest (eV)
1	O1-C2-O3-H14 -179°; O1-C2-C4-O5 179°; C2-C4-O5-H16 113°; C2-C4-C6-O7 -108°; C4-C6-O8-C9 -177°; hydrogen bond O3-H···O5 1.91 Å; hydrogen bond O5-H···O7 2.03 Å	0.000
2	O1-C2-O3-H14 -178°; O1-C2-C4-O5 177°; C2-C4-O5-H16 115°; C2-C4-C6-O7 -110°; C4-C6-O8-C9 -175°; hydrogen bond O3-H···O5 1.91 Å; hydrogen bond O5-H···O7 2.02 Å	0.019
3	O1-C2-O3-H14 -2°; O1-C2-C4-O5 -13°; C2-C4-O5-H16 25°; C2-C4-C6-O7 -88°; C4-C6-O8-C9 -173°; hydrogen bond O5-H···O1 2.15 Å	0.026
4	O1-C2-O3-H14 -171°; O1-C2-C4-O5 9°; C2-C4-O5-H16 -5°; C2-C4-C6-O7 57°; C4-C6-O8-C9 179°; hydrogen bond O3-H···O7 1.90 Å; hydrogen bond O5-H···O1 2.01 Å	0.028
5	O1-C2-O3-H14 0°; O1-C2-C4-O5 -10°; C2-C4-O5-H16 24°; C2-C4-C6-O7 -84°; C4-C6-O8-C9 -177°; hydrogen bond O5-H···O1 2.15 Å	0.037

## O=C(CBr)Oc1ccccc1

conformer	shape	energy above the lowest (eV)
1	O1-C2-C3-Br4 99°; O1-C2-O5-C6 -5°; C2-O5-C6-C7 111°	0.000
2	O1-C2-C3-Br4 -8°; O1-C2-O5-C6 0°; C2-O5-C6-C7 -121°	0.032
3	O1-C2-C3-Br4 1°; O1-C2-O5-C6 0°; C2-O5-C6-C7 -91°	0.037
4	O1-C2-C3-Br4 97°; O1-C2-O5-C6 168°; C2-O5-C6-C7 -81°	0.173
5	O1-C2-C3-Br4 -1°; O1-C2-O5-C6 -180°; C2-O5-C6-C7 92°	0.209